**Bonds broken and formed, calculated (gas phase, 298.15 K, bond dissociation enthalpies in kcal/mol, machine-learned potential, ±0.6 kcal/mol)**

CC(C)(C)c1ccc2ccc(C(F)(F)F)nc2c1 + hydrogen chloride, Cl → CC(C)(Cl)c1ccc2ccc(C(F)(F)F)nc2c1 + methane, C; broken C-C in CC(C)(C)c1ccc2ccc(C(F)(F)F)nc2c1 75.1, Cl-H in hydrogen chloride, Cl 103.0; formed C-Cl in CC(C)(Cl)c1ccc2ccc(C(F)(F)F)nc2c1 71.7, C-H in methane, C 104.7; ΔH 178.1 - 176.4 = 1.7 kcal/mol

C=Cc1ccnc(O)n1 + hydrogen sulfide, S → C=Cc1ccnc(S)n1 + water, O; broken C-O in C=Cc1ccnc(O)n1 117.9, S-H in hydrogen sulfide, S 90.9; formed C-S in C=Cc1ccnc(S)n1 87.0, O-H in water, O 118.6; ΔH 208.8 - 205.6 = 3.2 kcal/mol